## Proton affinities, calculated (isolated molecules, 298.15 K, ±0.5 kcal/mol)

### O=C(CF)c1cccc(F)c1

ion formed: atom; proton affinity (kcal/mol)
- [OH+]=C(CF)c1cccc(F)c1: O; 199.6

### C=CC(CC#N)OC#N

- C=CC(CC#N)OC#[NH+]: N; 195.5
- C=CC(CC#[NH+])OC#N: N; 184.2

### CC(C)C1CC(C(=O)O)CCC1=O

- CC(C)C1CC(C(=O)O)CCC1=[OH+]: O; 203.1
- CC(C)C1CC(C(O)=[OH+])CCC1=O: O; 192.8

### O=CCC(=O)C=CBr

- O=CCC(=[OH+])C=CBr: O; 204.5

### COc1cccc(S(=O)(=O)NCS(C)(=O)=O)c1

- COc1cccc(S(=O)(=[OH+])NCS(C)(=O)=O)c1: O; 204.8
- COc1cccc(S(=O)(=O)NCS(C)(=O)=[OH+])c1: O; 203.7
- C[OH+]c1cccc(S(=O)(=O)NCS(C)(=O)=O)c1: O; 196.7

### NCCSCBr

- [NH3+]CCSCBr: N; 221.8

### O=C(C=CS)Cc1ccc(C(F)(F)F)cc1

- [OH+]=C(C=CS)Cc1ccc(C(F)(F)F)cc1: O; 208.5

### N#CCC(=O)OC(=O)CC#N

- N#CCC(=O)OC(=O)CC#[NH+]: N; 184.9
- N#CCC(=O)OC(=[OH+])CC#N: O; 178.3

### COC(=O)c1nccc(N(C)C)n1

- COC(=O)c1nc(N(C)C)cc[nH+]1: N; 237.8
- COC(=O)c1nccc(N(C)C)[nH+]1: N; 230.6
- COC(=[OH+])c1nccc(N(C)C)n1: O; 219.0
- COC(=O)c1nccc([NH+](C)C)n1: N; 212.0

### CS(=O)(=O)C(O)C(=O)OCBr

- CS(=O)(=[OH+])C(O)C(=O)OCBr: O; 191.1
- CS(=O)(=O)C(O)C(=[OH+])OCBr: O; 190.6
- CS(=O)(=O)C([OH2+])C(=O)OCBr: O; 182.8

### FC(F)(F)c1nc(-c2ccccc2)cs1

- FC(F)(F)c1[nH+]c(-c2ccccc2)cs1: N; 211.6

### C=CCS(=O)(=O)NCC(C)(C)C

- C=CCS(=O)(=[OH+])NCC(C)(C)C: O; 198.8